Bonds broken and formed, calculated (isolated molecules, 298.15 K, bond dissociation enthalpies in kcal/mol, ±0.6 kcal/mol)

C#CCCC(C)c1ccccc1 + ammonia (N) → CC(N)c1ccccc1 + ethylacetylene (C#CCC): ΔH 8.7 kcal/mol
  broken: C-C in C#CCCC(C)c1ccccc1 78.3, N-H in ammonia (N) 107.2
  formed: C-N in CC(N)c1ccccc1 74.4, C-H in ethylacetylene (C#CCC) 102.4

CCCc1cccc(C(C)=O)c1 + hydrogen fluoride (F) → CCCc1cc(F)cc(C(C)=O)c1 + hydrogen ([H][H]): ΔH 18.6 kcal/mol
  broken: C-H in CCCc1cccc(C(C)=O)c1 112.7, F-H in hydrogen fluoride (F) 136.3
  formed: C-F in CCCc1cc(F)cc(C(C)=O)c1 126.3, H-H in hydrogen ([H][H]) 104.1